**Heats of reaction, computed (gas phase, 298.15 K, machine-learned potential, ±0.02 eV)**

reaction: ΔH (eV); ΔG (eV)
COC1CCCC1N(C)C + chlorine, ClCl = COC1CCCC1(Cl)N(C)C + hydrogen chloride, Cl: -1.565; -1.552
COC1CCCC1N(C)C + chlorine, ClCl = COC1CCC(Cl)C1N(C)C + hydrogen chloride, Cl: -1.310; -1.283
O=C(O)CC=CO + water, O = O=C(O)CC(O)CO: -0.371; 0.109
O=C(O)CC=CO + hydrogen chloride, Cl = O=C(O)CCC(O)Cl: -0.680; -0.206
O=C(O)CC=CO + 1,3-butadiene, C=CC=C = O=C(O)CC1CC=CCC1O: -1.642; -0.992
O=C(O)CC=CO + methanol, CO = COC(=O)CC=CO + water, O: -0.173; -0.131
O=C(O)CC=CO + bromine, BrBr = O=C(O)CC(Br)C(O)Br: -1.141; -0.634
O=C(O)CC=CO + water, O = O=C(O)CCC(O)O: -0.659; -0.172
O=C(O)CC=CO + methylamine, CN = CNC(=O)CC=CO + water, O: -0.388; -0.362
O=C(O)CC=CO + methane, C = acetic acid, CC(=O)O + CC=CO: 0.186; 0.024